Bond lengths and angles, calculated (isolated molecules, atoms numbered as in the SMILES, hydrogens last)

C=CCCBC(=O)O:

bond   length (Å)
C1=C2  1.332
C2-C3  1.497
C3-C4  1.532
C4-B5  1.554
B5-C6  1.578
C6=O7  1.211
C6-O8  1.348

angle     value (degrees)
C1-C2-C3  124.7
C2-C3-C4  111.1
C3-C4-B5  115.8
C4-B5-C6  119.5
B5-C6-O7  120.2
B5-C6-O8  117.4
O7-C6-O8  122.4

C=CCCBC(C)(C)C:

bond   length (Å)
C1=C2  1.332
C2-C3  1.496
C3-C4  1.532
C4-B5  1.562
B5-C6  1.569
C6-C7  1.528
C6-C8  1.545
C6-C9  1.529

angle     value (degrees)
C1-C2-C3  124.8
C2-C3-C4  111.3
C3-C4-B5  116.3
C4-B5-C6  123.8
B5-C6-C7  114.8
B5-C6-C8  102.0
B5-C6-C9  112.5
C7-C6-C8  108.8
C7-C6-C9  109.7
C8-C6-C9  108.6

C=CCCBOC(C)=O:

bond   length (Å)
C1=C2  1.332
C2-C3  1.497
C3-C4  1.533
C4-B5  1.560
B5-O6  1.376
O6-C7  1.377
C7-C8  1.496
C7=O9  1.195

angle     value (degrees)
C1-C2-C3  124.3
C2-C3-C4  112.0
C3-C4-B5  117.1
C4-B5-O6  117.9
B5-O6-C7  121.9
O6-C7-C8  110.9
O6-C7-O9  122.8
C8-C7-O9  126.3

C=CCCBS:

bond   length (Å)
C1=C2  1.332
C2-C3  1.497
C3-C4  1.528
C4-B5  1.564
B5-S6  1.778

angle     value (degrees)
C1-C2-C3  124.7
C2-C3-C4  112.4
C3-C4-B5  118.8
C4-B5-S6  126.3

C=CCCBc1ccncc1:

bond     length (Å)
C1=C2    1.333
C2-C3    1.498
C3-C4    1.536
C4-B5    1.563
B5-C6    1.556
C6:C7    1.399
C7:C8    1.390
C8:N9    1.335
N9:C10   1.337
C10:C11  1.389
C11:C6   1.400

angle       value (degrees)
C1-C2-C3    124.6
C2-C3-C4    110.8
C3-C4-B5    113.7
C4-B5-C6    124.2
B5-C6-C7    120.6
B5-C6-C11   123.3
C7-C6-C11   116.1
C6-C7-C8    120.0
C7-C8-N9    123.4
C8-N9-C10   117.0
N9-C10-C11  123.6
C10-C11-C6  119.9

CBB(O)O:

bond   length (Å)
C1-B2  1.558
B2-B3  1.702
B3-O4  1.375
B3-O5  1.364

angle     value (degrees)
C1-B2-B3  122.7
B2-B3-O4  125.3
B2-B3-O5  118.6
O4-B3-O5  116.2